Enthalpies of isomers, computed (gas phase, 298.15 K)

**C3H7NOS (±0.7 kJ/mol)**

| isomer | enthalpy above the lowest of these (kJ/mol) |
| --- | --- |
| N[C@@H](O)/C=C/S | 0.2 |
| N[C@@H](O)/C=C\S | 0.0 |

**C13H19N (±1 kJ/mol)**

| isomer | enthalpy above the lowest of these (kJ/mol) |
| --- | --- |
| NC[C@@H]1CCC[C@H]1Cc1ccccc1 | 0.0 |
| NC[C@@H]1CCC[C@@H]1Cc1ccccc1 | 6.1 |

**C12H14O2S (±3 kJ/mol)**

| isomer | enthalpy above the lowest of these (kJ/mol) |
| --- | --- |
| O=C(/C=C(\O)C1CCC1)Cc1cccs1 | 131.3 |
| C=C[C@@H](OC/C=C/c1cccs1)C(C)=O | 213.9 |
| O=C(CCc1ccccc1)SC[C@@H]1CO1 | 134.3 |
| C=CO[C@@H](/C=C/CC(C)=O)c1cccs1 | 212.5 |
| CS[C@@H]1C[C@@H](Cc2ccccc2)OC1=O | 0.0 |
| CS(=O)(=O)[C@@H]1CCC=C1c1ccccc1 | 80.9 |
| C=C[C@@H](OC)S/C=C\Oc1ccccc1 | 249.3 |
| O=C(O)C[C@@H]1C=CCC[C@H]1c1cccs1 | 15.4 |
| CS(=O)(=O)C1=CCC[C@@H]1c1ccccc1 | 100.2 |
| C=C[C@@H](O/C=C/CC(C)=O)c1cccs1 | 211.3 |
| C=CC/C=C/c1cccc(S(C)(=O)=O)c1 | 169.1 |
| C=C(C)CC(=S)OCOc1ccccc1 | 155.3 |

**C6H9NO4 (±0.9 kJ/mol)**

| isomer | enthalpy above the lowest of these (kJ/mol) |
| --- | --- |
| CC/C(O)=C\C(=O)C[N+](=O)[O-] | 38.0 |
| CC/C(O)=C/C(=O)C[N+](=O)[O-] | 0.0 |

**C14H18FN3O (±3 kJ/mol)**

| isomer | enthalpy above the lowest of these (kJ/mol) |
| --- | --- |
| CO[C@@H](c1ccnnc1)c1ccn(C(C)(C)C)c1F | 208.6 |
| Cc1c(CCO)c(C(C)(C)C)nc2c(F)ncnc12 | 0.0 |

**C8H12N2O (±0.9 kJ/mol)**

| isomer | enthalpy above the lowest of these (kJ/mol) |
| --- | --- |
| C=C(C)/N=C/C=C\NC(C)=O | 0.0 |
| C=C(C)/N=C\C=C\NC(C)=O | 28.2 |
| C=C(C)/N=C\C=C/NC(C)=O | 35.7 |
| C=C(C)/N=C/C=C/NC(C)=O | 17.8 |